## Effects of one substituent (computed, gas phase, 298.15 K, from a machine-learned potential, ±0.02 eV)

### Addition of methanol to the carbonyl group with CO

substituent: molecule; product; reaction enthalpy (eV)
trifluoromethoxy: O=C(COC(F)(F)F)C(O)O; COC(O)(COC(F)(F)F)C(O)O; -0.616
chloro: O=C(CCl)C(O)O; COC(O)(CCl)C(O)O; -0.583
4-pyridyl: O=C(Cc1ccncc1)C(O)O; COC(O)(Cc1ccncc1)C(O)O; -0.561
aminomethyl: NCCC(=O)C(O)O; COC(O)(CCN)C(O)O; -0.550
propynyl: CC#CCC(=O)C(O)O; CC#CCC(O)(OC)C(O)O; -0.531
acetoxy: CC(=O)OCC(=O)C(O)O; COC(O)(COC(C)=O)C(O)O; -0.531
H: CC(=O)C(O)O; COC(C)(O)C(O)O; -0.496

### Bond dissociation enthalpy

substituent: molecule; product; bond dissociation enthalpy (eV)
dimethylamino: CN(C)c1coc(N)n1; CN(C)c1[c]oc(N)n1 + [H]; 4.720
amino: Nc1coc(N)n1; Nc1[c]oc(N)n1 + [H]; 4.813
methoxy: COc1coc(N)n1; COc1[c]oc(N)n1 + [H]; 4.979
hydroxy: Nc1nc(O)co1; Nc1nc(O)[c]o1 + [H]; 5.014
methylthio: CSc1coc(N)n1; CSc1[c]oc(N)n1 + [H]; 5.084
acetamido: CC(=O)Nc1coc(N)n1; CC(=O)Nc1[c]oc(N)n1 + [H]; 5.134
fluoro: Nc1nc(F)co1; Nc1nc(F)[c]o1 + [H]; 5.203
phenyl: Nc1nc(-c2ccccc2)co1; Nc1nc(-c2ccccc2)[c]o1 + [H]; 5.266
tert-butyl: CC(C)(C)c1coc(N)n1; CC(C)(C)c1[c]oc(N)n1 + [H]; 5.276
isopropyl: CC(C)c1coc(N)n1; CC(C)c1[c]oc(N)n1 + [H]; 5.276
vinyl: C=Cc1coc(N)n1; C=Cc1[c]oc(N)n1 + [H]; 5.280
ethyl: CCc1coc(N)n1; CCc1[c]oc(N)n1 + [H]; 5.284
methyl: Cc1coc(N)n1; Cc1[c]oc(N)n1 + [H]; 5.284
H: Nc1ncco1; Nc1nc[c]o1 + [H]; 5.285
aminomethyl: NCc1coc(N)n1; NCc1[c]oc(N)n1 + [H]; 5.288
cyclopropyl: Nc1nc(C2CC2)co1; Nc1nc(C2CC2)[c]o1 + [H]; 5.296
hydroxymethyl: Nc1nc(CO)co1; Nc1nc(CO)[c]o1 + [H]; 5.305
benzyl: Nc1nc(Cc2ccccc2)co1; Nc1nc(Cc2ccccc2)[c]o1 + [H]; 5.311
ethynyl: C#Cc1coc(N)n1; C#Cc1[c]oc(N)n1 + [H]; 5.312
formyl: Nc1nc(C=O)co1; Nc1nc(C=O)[c]o1 + [H]; 5.324
acetyl: CC(=O)c1coc(N)n1; CC(=O)c1[c]oc(N)n1 + [H]; 5.326
methoxycarbonyl: COC(=O)c1coc(N)n1; COC(=O)c1[c]oc(N)n1 + [H]; 5.329
cyano: N#Cc1coc(N)n1; N#Cc1[c]oc(N)n1 + [H]; 5.340
trifluoromethyl: Nc1nc(C(F)(F)F)co1; Nc1nc(C(F)(F)F)[c]o1 + [H]; 5.347
carbamoyl: NC(=O)c1coc(N)n1; NC(=O)c1[c]oc(N)n1 + [H]; 5.352
acetoxy: CC(=O)Oc1coc(N)n1; CC(=O)Oc1[c]oc(N)n1 + [H]; 5.354
bromo: Nc1nc(Br)co1; Nc1nc(Br)[c]o1 + [H]; 5.360
chloro: Nc1nc(Cl)co1; Nc1nc(Cl)[c]o1 + [H]; 5.361
carboxy: Nc1nc(C(=O)O)co1; Nc1nc(C(=O)O)[c]o1 + [H]; 5.366
methylsulfonyl: CS(=O)(=O)c1coc(N)n1; CS(=O)(=O)c1[c]oc(N)n1 + [H]; 5.383
nitro: Nc1nc([N+](=O)[O-])co1; Nc1nc([N+](=O)[O-])[c]o1 + [H]; 5.390

substituent: molecule; product; bond dissociation enthalpy (eV)
H: benzoic acid, O=C(O)c1ccccc1; O=C(O)c1[c]cccc1 + [H]; 4.936
aminomethyl: NCc1cccc(C(=O)O)c1; NCc1cc[c]c(C(=O)O)c1 + [H]; 4.943
acetyl: CC(=O)c1cccc(C(=O)O)c1; CC(=O)c1cc[c]c(C(=O)O)c1 + [H]; 4.945
ethyl: CCc1cccc(C(=O)O)c1; CCc1cc[c]c(C(=O)O)c1 + [H]; 4.946
hydroxymethyl: O=C(O)c1cccc(CO)c1; O=C(O)c1[c]ccc(CO)c1 + [H]; 4.947
formyl: O=Cc1cccc(C(=O)O)c1; O=Cc1cc[c]c(C(=O)O)c1 + [H]; 4.947
benzyl: O=C(O)c1cccc(Cc2ccccc2)c1; O=C(O)c1[c]ccc(Cc2ccccc2)c1 + [H]; 4.947
isopropyl: CC(C)c1cccc(C(=O)O)c1; CC(C)c1cc[c]c(C(=O)O)c1 + [H]; 4.947
methoxycarbonyl: COC(=O)c1cccc(C(=O)O)c1; COC(=O)c1cc[c]c(C(=O)O)c1 + [H]; 4.948
methyl: Cc1cccc(C(=O)O)c1; Cc1cc[c]c(C(=O)O)c1 + [H]; 4.948
tert-butyl: CC(C)(C)c1cccc(C(=O)O)c1; CC(C)(C)c1cc[c]c(C(=O)O)c1 + [H]; 4.949
carbamoyl: NC(=O)c1cccc(C(=O)O)c1; NC(=O)c1cc[c]c(C(=O)O)c1 + [H]; 4.949
carboxy: O=C(O)c1cccc(C(=O)O)c1; O=C(O)c1[c]ccc(C(=O)O)c1 + [H]; 4.951
phenyl: O=C(O)c1cccc(-c2ccccc2)c1; O=C(O)c1[c]ccc(-c2ccccc2)c1 + [H]; 4.951
vinyl: C=Cc1cccc(C(=O)O)c1; C=Cc1cc[c]c(C(=O)O)c1 + [H]; 4.952
cyclopropyl: O=C(O)c1cccc(C2CC2)c1; O=C(O)c1[c]ccc(C2CC2)c1 + [H]; 4.954
ethynyl: C#Cc1cccc(C(=O)O)c1; C#Cc1cc[c]c(C(=O)O)c1 + [H]; 4.957
trifluoromethyl: O=C(O)c1cccc(C(F)(F)F)c1; O=C(O)c1[c]ccc(C(F)(F)F)c1 + [H]; 4.963
methylsulfonyl: CS(=O)(=O)c1cccc(C(=O)O)c1; CS(=O)(=O)c1cc[c]c(C(=O)O)c1 + [H]; 4.965
cyano: N#Cc1cccc(C(=O)O)c1; N#Cc1cc[c]c(C(=O)O)c1 + [H]; 4.967
acetoxy: CC(=O)Oc1cccc(C(=O)O)c1; CC(=O)Oc1cc[c]c(C(=O)O)c1 + [H]; 4.967
methylthio: CSc1cccc(C(=O)O)c1; CSc1cc[c]c(C(=O)O)c1 + [H]; 4.967
mercapto: O=C(O)c1cccc(S)c1; O=C(O)c1[c]ccc(S)c1 + [H]; 4.968
bromo: O=C(O)c1cccc(Br)c1; O=C(O)c1[c]ccc(Br)c1 + [H]; 4.969
acetamido: CC(=O)Nc1cccc(C(=O)O)c1; CC(=O)Nc1cc[c]c(C(=O)O)c1 + [H]; 4.971
chloro: O=C(O)c1cccc(Cl)c1; O=C(O)c1[c]ccc(Cl)c1 + [H]; 4.972
methoxy: COc1cccc(C(=O)O)c1; COc1cc[c]c(C(=O)O)c1 + [H]; 4.978
amino: Nc1cccc(C(=O)O)c1; Nc1cc[c]c(C(=O)O)c1 + [H]; 4.979
nitro: O=C(O)c1cccc([N+](=O)[O-])c1; O=C(O)c1[c]ccc([N+](=O)[O-])c1 + [H]; 4.979
fluoro: O=C(O)c1cccc(F)c1; O=C(O)c1[c]ccc(F)c1 + [H]; 4.979
hydroxy: O=C(O)c1cccc(O)c1; O=C(O)c1[c]ccc(O)c1 + [H]; 4.981
dimethylamino: CN(C)c1cccc(C(=O)O)c1; CN(C)c1cc[c]c(C(=O)O)c1 + [H]; 4.982